Reaction thermochemistry, computed (isolated molecules, 298.15 K, machine-learned potential, ±0.8 kcal/mol):

reaction: type | heat of reaction (kcal/mol)
- O=[N+]([O-])c1ccc2ccc(O)cc2n1 + chlorine, ClCl → O=[N+]([O-])c1cc(Cl)c2ccc(O)cc2n1 + hydrogen chloride, Cl: chlorination of the aromatic ring | -28.4
- C#CC1CCC(NS(=O)(=O)c2nnno2)C1C=C + water, O → C#CC1CCC(NS(=O)(=O)c2nnno2)C1C(C)O: addition of water to the C=C bond | -13.9
- N#CC1COC(C(N)=O)C1 + methane, C → CC1CC(C#N)CO1 + formamide, NC=O: exchange of groups with methane | 7.8
- CC(C)(C)C1CCC(=O)C(C(C)(C)C)C1 + methane, C → isobutane, CC(C)C + CC1CCC(=O)C(C(C)(C)C)C1: exchange of groups with methane | 2.0